Bonds broken and formed (computed, isolated molecules, 298.15 K, bond dissociation enthalpies in kcal/mol, machine-learned potential, ±0.6 kcal/mol)

CCCOC(=O)C(N)C(N)=O + OO → CCCOC(=O)O + NC(=O)C(N)O; broken C-C in CCCOC(=O)C(N)C(N)=O 75.2, O-O in OO 50.1; formed C-O in CCCOC(=O)O 111.6, C-O in NC(=O)C(N)O 85.6; ΔH 125.3 - 197.2 = -71.9 kcal/mol

CCCOC(=O)C(N)NC(C)=O + C → CN + CCCOC(=O)CNC(C)=O; broken N-C in CCCOC(=O)C(N)NC(C)=O 72.6, C-H in C 104.7; formed N-C in CN 84.2, C-H in CCCOC(=O)CNC(C)=O 84.3; ΔH 177.3 - 168.5 = 8.8 kcal/mol